**Electron affinities of radicals (calculated, gas phase, 298.15 K, ±2 kJ/mol)**

radical: anion, electron affinity (kJ/mol)
- CC1=NC(C2CC2)=C[N]1: Cc1nc(C2CC2)c[n-]1, 208.6
- N#C[C]1CCC(C(F)(F)F)C1: N#C[C-]1CCC(C(F)(F)F)C1, 142.8
- [NH]CN1CCOC(C(=O)O)C1: [NH-]CN1CCOC(C(=O)O)C1, 148.5
- NCN1CCOC(C([O])=O)C1: NCN1CCOC(C(=O)[O-])C1, 354.4